Calculated positions (Å), relaxed molecules. Atoms in the order of the SMILES, hydrogens last

23
C8H9F3O3
O -1.60 0.84 -0.09
C -0.55 0.19 -0.79
C 0.69 0.07 0.09
C 0.37 -0.63 1.36
C 0.19 -0.20 2.64
C -0.17 -1.36 3.40
C -0.18 -2.40 2.53
O 0.14 -1.97 1.28
C -0.37 1.09 -2.02
O -0.07 2.41 -1.65
C 0.73 0.63 -2.96
F 1.95 0.81 -2.46
F 0.67 1.29 -4.12
F 0.59 -0.67 -3.23
H -1.61 0.50 0.81
H -0.87 -0.80 -1.12
H 1.47 -0.48 -0.45
H 1.08 1.06 0.31
H 0.32 0.80 2.99
H -0.37 -1.42 4.46
H -0.38 -3.45 2.63
H -1.29 1.03 -2.60
H -0.73 2.64 -0.99

Bonds of each atom but hydrogen, with their lengths:
O1: C2 1.42, H15 0.96
C2: O1 1.42, C3 1.53, C9 1.53, H16 1.09
C3: C2 1.53, C4 1.49, H17 1.10, H18 1.09
C4: C3 1.49, C5 1.36, O8 1.36
C5: C4 1.36, C6 1.43, H19 1.07
C6: C5 1.43, C7 1.36, H20 1.08
C7: C6 1.36, O8 1.36, H21 1.07
O8: C4 1.36, C7 1.36
C9: C2 1.53, O10 1.40, C11 1.52, H22 1.09
O10: C9 1.40, H23 0.96
C11: C9 1.52, F12 1.33, F13 1.34, F14 1.34
F12: C11 1.33
F13: C11 1.34
F14: C11 1.34

Aromatic bonds: C4:C5, C4:O8, C5:C6, C6:C7, C7:O8

C2 [C@H]: H16, C3, C9 anticlockwise seen from O1
C9 [C@@H]: H22, O10, C11 clockwise seen from C2

SMILES: O[C@H](Cc1ccco1)[C@@H](O)C(F)(F)F

4
C2HF
C 0.21 0.52 0.33
C -0.18 -0.43 -0.28
F -0.60 -1.45 -0.93
H 0.56 1.36 0.88

Bonds of each atom but hydrogen, with their lengths:
C1: C2 1.19, H4 1.06
C2: C1 1.19, F3 1.28
F3: C2 1.28

Triple bond: C1#C2

SMILES: C#CF